**Reaction energies, computed (gas phase, 298.15 K, ±0.7 kcal/mol)**

reaction: type; reaction enthalpy (kcal/mol); ΔG (kcal/mol)
FC(F)(F)CCCCCBr + N (ammonia) ⇌ NCCCCCC(F)(F)F + Br (hydrogen bromide): exchange of bromine for amino; 6.1; 6.6
FC(F)(F)CCCCCBr + C (methane) ⇌ CC(F)(F)F + CCCCCBr: exchange of groups with methane; 2.1; 0.1
FC(F)(F)CCCCCBr + Cl (hydrogen chloride) ⇌ FC(F)(F)CCCCCCl + Br (hydrogen bromide): exchange of bromine for chlorine; 2.4; 2.6
FC(F)(F)CCCCCBr + C (methane) ⇌ CCCBr + CCCC(F)(F)F: exchange of groups with methane; 2.5; 0.0
FC(F)(F)CCCCCC1CC1 + ClCl (chlorine) ⇌ FC(F)(F)CCCCCC1CC1Cl + Cl (hydrogen chloride): chlorination of a saturated carbon; -28.4; -27.6
FC(F)(F)CCCCCC1CC1 + C (methane) ⇌ CC(F)(F)F + CCCCCC1CC1: exchange of groups with methane; 2.4; 0.5
FC(F)(F)CCCCCC1CC1 + [H][H] (hydrogen) ⇌ CC(C)CCCCCC(F)(F)F: opening of the three-membered ring with hydrogen; -36.9; -28.7
FC(F)(F)CCCCCC1CC1 + C (methane) ⇌ CC1CC1 (methylcyclopropane) + CCCCCC(F)(F)F: exchange of groups with methane; 3.0; 0.5
FC(F)(F)CCCCCS + C (methane) ⇌ CCCCCCS + FC(F)F (fluoroform): exchange of groups with methane; 10.3; 8.0
FC(F)(F)CCCCCS + ClCl (chlorine) ⇌ FC(F)(F)CC(Cl)CCCS + Cl (hydrogen chloride): chlorination of a saturated carbon; -28.5; -27.1
FC(F)(F)CCCCCS + ClCl (chlorine) ⇌ FC(F)(F)C(Cl)CCCCS + Cl (hydrogen chloride): chlorination of a saturated carbon; -25.4; -24.4
FC(F)(F)CCCCCS + C (methane) ⇌ CCCC(F)(F)F + CCCS: exchange of groups with methane; 2.5; 0.0